Conformers (calculated, gas phase, atoms numbered as in the SMILES, hydrogens last, from a machine-learned potential, ±0.1 kcal/mol)

**CS[C@@H]1CC[C@@H](COc2nccnn2)[C@@H]([C@@H](C)CCl)S1**

conformer,shape,relative energy (kcal/mol)
1,C1-S2-C3-C4 -172°; C5-C6-C7-O8 -58°; C6-C7-O8-C9 -179°; C7-O8-C9-N10 1°; C6-C15-C16-C17 -169°; S2 on C3 axial; C7 on C6 axial; C16 on C15 equatorial,0.00
2,C1-S2-C3-C4 -53°; C5-C6-C7-O8 -71°; C6-C7-O8-C9 107°; C7-O8-C9-N10 178°; C6-C15-C16-C17 -169°; S2 on C3 axial; C7 on C6 axial; C16 on C15 equatorial,0.45
3,C1-S2-C3-C4 -172°; C5-C6-C7-O8 -164°; C6-C7-O8-C9 -175°; C7-O8-C9-N10 -3°; C6-C15-C16-C17 87°,2.67
4,C1-S2-C3-C4 57°; C5-C6-C7-O8 174°; C6-C7-O8-C9 78°; C7-O8-C9-N10 1°; C6-C15-C16-C17 74°; S2 on C3 equatorial; C7 on C6 equatorial; C16 on C15 axial,2.75

**CS[C@@H]1CC[C@@H](COc2nccnn2)[C@H]([C@@H](C)CCl)S1**

conformer,shape,relative energy (kcal/mol)
1,C1-S2-C3-C4 57°; C5-C6-C7-O8 -57°; C6-C7-O8-C9 -80°; C7-O8-C9-N10 -179°; C6-C15-C16-C17 179°; S2 on C3 equatorial; C7 on C6 equatorial; C16 on C15 equatorial,0.00
2,C1-S2-C3-C4 56°; C5-C6-C7-O8 -57°; C6-C7-O8-C9 179°; C7-O8-C9-N10 -179°; C6-C15-C16-C17 -40°; S2 on C3 equatorial; C7 on C6 equatorial; C16 on C15 equatorial,2.65
3,C1-S2-C3-C4 58°; C5-C6-C7-O8 -158°; C6-C7-O8-C9 -178°; C7-O8-C9-N10 179°; C6-C15-C16-C17 170°; S2 on C3 equatorial; C7 on C6 equatorial; C16 on C15 equatorial,2.94
4,C1-S2-C3-C4 -168°; C5-C6-C7-O8 -56°; C6-C7-O8-C9 -179°; C7-O8-C9-N10 0°; C6-C15-C16-C17 -41°; S2 on C3 equatorial; C7 on C6 equatorial; C16 on C15 equatorial,3.35
5,C1-S2-C3-C4 -60°; C5-C6-C7-O8 -169°; C6-C7-O8-C9 -178°; C7-O8-C9-N10 -1°; C6-C15-C16-C17 60°,4.23

**CS[C@@H]1CC[C@@H](COc2nccnn2)[C@H]([C@H](C)CCl)S1**

conformer,shape,relative energy (kcal/mol)
1,C1-S2-C3-C4 -167°; C5-C6-C7-O8 -53°; C6-C7-O8-C9 -80°; C7-O8-C9-N10 179°; C6-C15-C16-C17 -55°; S2 on C3 equatorial; C7 on C6 equatorial; C16 on C15 equatorial,0.00
2,C1-S2-C3-C4 56°; C5-C6-C7-O8 68°; C6-C7-O8-C9 -179°; C7-O8-C9-N10 -179°; C6-C15-C16-C17 -58°; S2 on C3 equatorial; C7 on C6 equatorial; C16 on C15 equatorial,0.08
3,C1-S2-C3-C4 55°; C5-C6-C7-O8 -156°; C6-C7-O8-C9 -174°; C7-O8-C9-N10 179°; C6-C15-C16-C17 -64°; S2 on C3 equatorial; C7 on C6 equatorial; C16 on C15 equatorial,1.31
4,C1-S2-C3-C4 -169°; C5-C6-C7-O8 -54°; C6-C7-O8-C9 -80°; C7-O8-C9-N10 178°; C6-C15-C16-C17 87°; S2 on C3 equatorial; C7 on C6 equatorial; C16 on C15 equatorial,2.12
5,C1-S2-C3-C4 -78°; C5-C6-C7-O8 68°; C6-C7-O8-C9 180°; C7-O8-C9-N10 0°; C6-C15-C16-C17 -59°; S2 on C3 equatorial; C7 on C6 equatorial; C16 on C15 equatorial,2.36